Computed effects of one substituent (gas phase, 298.15 K, machine-learned potential, ±0.5 kcal/mol)

Bond dissociation enthalpy:

substituent	molecule	product	bond dissociation enthalpy (kcal/mol)
phenyl	CSCC(O)Cc1ccccc1	[CH2]SC + O[CH]Cc1ccccc1	80.9
aminomethyl	CSCC(O)CCN	[CH2]SC + NCC[CH]O	77.7
methyl	CCC(O)CSC	CC[CH]O + [CH2]SC	81.3
hydroxymethyl	CSCC(O)CCO	[CH2]SC + O[CH]CCO	78.6
benzyl	CSCC(O)CCc1ccccc1	[CH2]SC + O[CH]CCc1ccccc1	81.5
acetamido	CSCC(O)CNC(C)=O	[CH2]SC + CC(=O)NC[CH]O	77.9
ethynyl	C#CCC(O)CSC	C#CC[CH]O + [CH2]SC	81.3
methoxy	COCC(O)CSC	COC[CH]O + [CH2]SC	79.4
vinyl	C=CCC(O)CSC	C=CC[CH]O + [CH2]SC	79.9
fluoro	CSCC(O)CF	[CH2]SC + O[CH]CF	79.7
methylsulfonyl	CSCC(O)CS(C)(=O)=O	[CH2]SC + CS(=O)(=O)C[CH]O	77.6
methoxycarbonyl	COC(=O)CC(O)CSC	COC(=O)C[CH]O + [CH2]SC	79.2
cyclopropyl	CSCC(O)CC1CC1	[CH2]SC + O[CH]CC1CC1	80.4
mercapto	CSCC(O)CS	[CH2]SC + O[CH]CS	79.0
trifluoromethyl	CSCC(O)CC(F)(F)F	[CH2]SC + O[CH]CC(F)(F)F	80.2
chloro	CSCC(O)CCl	[CH2]SC + O[CH]CCl	78.9
cyano	CSCC(O)CC#N	[CH2]SC + N#CC[CH]O	82.2
hydroxy	CSCC(O)CO	[CH2]SC + O[CH]CO	80.6
bromo	CSCC(O)CBr	[CH2]SC + O[CH]CBr	76.5
carbamoyl	CSCC(O)CC(N)=O	[CH2]SC + NC(=O)C[CH]O	79.0
acetyl	CSCC(O)CC(C)=O	[CH2]SC + CC(=O)C[CH]O	79.2
dimethylamino	CSCC(O)CN(C)C	[CH2]SC + CN(C)C[CH]O	77.8
ethyl	CCCC(O)CSC	CCC[CH]O + [CH2]SC	81.3
formyl	CSCC(O)CC=O	[CH2]SC + O=CC[CH]O	79.4
methylthio	CSCC(O)CSC	[CH2]SC + CSC[CH]O	77.7
isopropyl	CSCC(O)CC(C)C	[CH2]SC + CC(C)C[CH]O	81.0
nitro	CSCC(O)C[N+](=O)[O-]	[CH2]SC + O=[N+]([O-])C[CH]O	78.2
phosphonooxy	CSCC(O)COP(=O)(O)O	[CH2]SC + O=P(O)(O)OC[CH]O	77.5
peroxycarboxy	CSCC(O)CC(=O)OO	[CH2]SC + O=C(C[CH]O)OO	79.4
H	CSCC(C)O	[CH2]SC + C[CH]O	80.8
carboxy	CSCC(O)CC(=O)O	[CH2]SC + O=C(O)C[CH]O	79.4
tert-butyl	CSCC(O)CC(C)(C)C	[CH2]SC + CC(C)(C)C[CH]O	79.9
dimethoxyphosphoryl	COP(=O)(CC(O)CSC)OC	COP(=O)(C[CH]O)OC + [CH2]SC	77.1
dimethoxyphosphoryloxy	COP(=O)(OC)OCC(O)CSC	COP(=O)(OC)OC[CH]O + [CH2]SC	75.7
phosphono	CSCC(O)CP(=O)(O)O	[CH2]SC + O=P(O)(O)C[CH]O	80.0
acetoxy	CSCC(O)COC(C)=O	[CH2]SC + CC(=O)OC[CH]O	75.5
amino	CSCC(O)CN	[CH2]SC + NC[CH]O	78.1

substituent	molecule	product	bond dissociation enthalpy (kcal/mol)
2-hydroxyethyl	CC(=O)OC(CCCO)C1CC1	CC(=O)O[CH]C1CC1 + [CH2]CCO	89.0
trifluoromethyl	CC(=O)OC(CC(F)(F)F)C1CC1	CC(=O)O[CH]C1CC1 + [CH2]C(F)(F)F	89.8
cyano	CC(=O)OC(CC#N)C1CC1	CC(=O)O[CH]C1CC1 + [CH2]C#N	81.2
chloromethyl	CC(=O)OC(CCCl)C1CC1	CC(=O)O[CH]C1CC1 + [CH2]CCl	88.0
nitro	CC(=O)OC(C[N+](=O)[O-])C1CC1	CC(=O)O[CH]C1CC1 + [CH2][N+](=O)[O-]	87.9
H	CC(=O)OC(C)C1CC1	CC(=O)O[CH]C1CC1 + [CH3]	88.4
cyclobutyl	CC(=O)OC(CC1CCC1)C1CC1	CC(=O)O[CH]C1CC1 + [CH2]C1CCC1	87.3

Proton affinity:

substituent	molecule	product	proton affinity (kcal/mol)
methylthio	CSCOC(=O)C(N)N	CSCOC(=[OH+])C(N)N	209.7
ethynyl	C#CCOC(=O)C(N)N	C#CCOC(=[OH+])C(N)N	206.4
hydroxy	NC(N)C(=O)OCO	NC(N)C(=[OH+])OCO	205.7
benzyl	NC(N)C(=O)OCCc1ccccc1	NC(N)C(=[OH+])OCCc1ccccc1	213.5
methoxy	COCOC(=O)C(N)N	COCOC(=[OH+])C(N)N	210.6
cyclopropyl	NC(N)C(=O)OCC1CC1	NC(N)C(=[OH+])OCC1CC1	212.2
hydroxymethyl	NC(N)C(=O)OCCO	NC(N)C(=[OH+])OCCO	211.8
ethyl	CCCOC(=O)C(N)N	CCCOC(=[OH+])C(N)N	211.2
vinyl	C=CCOC(=O)C(N)N	C=CCOC(=[OH+])C(N)N	210.8
mercapto	NC(N)C(=O)OCS	NC(N)C(=[OH+])OCS	205.3
isopropyl	CC(C)COC(=O)C(N)N	CC(C)COC(=[OH+])C(N)N	210.4
carbamoyl	NC(=O)COC(=O)C(N)N	NC(=O)COC(=[OH+])C(N)N	209.4
methyl	CCOC(=O)C(N)N	CCOC(=[OH+])C(N)N	210.7
phenyl	NC(N)C(=O)OCc1ccccc1	NC(N)C(=[OH+])OCc1ccccc1	212.0
acetoxy	CC(=O)OCOC(=O)C(N)N	CC(=O)OCOC(=[OH+])C(N)N	205.8
H	COC(=O)C(N)N	COC(=[OH+])C(N)N	208.0
tert-butyl	CC(C)(C)COC(=O)C(N)N	CC(C)(C)COC(=[OH+])C(N)N	212.0